Bonds broken and formed (computed, gas phase, 298.15 K, bond dissociation enthalpies in kJ/mol, ±2 kJ/mol):

CNCOc1nnno1 + ClCl -> Cl + CNC(Cl)Oc1nnno1: ΔH -108.5 kJ/mol
  broken: H-C in CNCOc1nnno1 419.7, Cl-Cl in ClCl 242.0
  formed: H-Cl in Cl 431.1, C-Cl in CNC(Cl)Oc1nnno1 339.1

C=CCC=CCS + BrBr -> C=CCBr + SCC=CBr: ΔH -18.0 kJ/mol
  broken: C-C in C=CCC=CCS 362.7, Br-Br in BrBr 192.5
  formed: C-Br in C=CCBr 234.9, C-Br in SCC=CBr 338.3

CC(=O)OC1CCC=CC1F + C -> CF + CC(=O)OC1CC=CCC1: ΔH 32.7 kJ/mol
  broken: F-C in CC(=O)OC1CCC=CC1F 412.1, C-H in C 438.0
  formed: F-C in CF 461.5, C-H in CC(=O)OC1CC=CCC1 355.9

C#CN1CCC(C#N)CC1=O + OO -> C#CN1CCC(O)CC1=O + N#CO: ΔH -191.5 kJ/mol
  broken: C-C in C#CN1CCC(C#N)CC1=O 489.2, O-O in OO 209.5
  formed: C-O in C#CN1CCC(O)CC1=O 398.3, C-O in N#CO 491.9